Calculated positions (Å), relaxed molecules. Atoms in the order of the SMILES, hydrogens last

C=C(CO/C=C\CN)C(F)F

Angles: C1–C2–C3 124°, C1–C2–C9 120°, C3–C2–C9 116°, C2–C3–O4 112°, C3–O4–C5 115°, O4–C5–C6 122°, C5–C6–C7 123°, C6–C7–N8 110°, C2–C9–F10 110°, C2–C9–F11 110°, F10–C9–F11 106°

22
C=C(CO/C=C\CN)C(F)F
C -1.640 0.288 -0.308
C -0.952 1.217 -0.969
C 0.490 1.557 -0.703
O 1.081 0.693 0.246
C 1.455 -0.519 -0.249
C 1.569 -1.589 0.535
C 1.197 -1.586 1.986
N -0.205 -2.013 2.148
C -1.610 2.001 -2.053
F -1.511 3.338 -1.802
F -0.975 1.795 -3.245
H -1.198 -0.308 0.479
H -2.678 0.109 -0.556
H 0.564 2.562 -0.292
H 1.054 1.537 -1.640
H 1.682 -0.540 -1.310
H 1.918 -2.504 0.077
H 1.277 -0.574 2.377
H 1.898 -2.215 2.541
H -0.437 -2.054 3.133
H -0.318 -2.952 1.789
H -2.662 1.754 -2.182

CC#Cc1ccc(CF)cc1

Angles: C1–C2–C3 180°, C2–C3–C4 180°, C3–C4–C5 120°, C3–C4–C11 121°, C5–C4–C11 119°, C4–C5–C6 120°, C5–C6–C7 121°, C6–C7–C8 119°, C6–C7–C10 119°, C8–C7–C10 122°, C7–C8–F9 111°, C7–C10–C11 120°, C4–C11–C10 121°

20
CC#Cc1ccc(CF)cc1
C -0.714 -2.909 -3.548
C -0.495 -1.998 -2.430
C -0.309 -1.241 -1.506
C -0.086 -0.346 -0.413
C 1.124 -0.374 0.292
C 1.337 0.497 1.348
C 0.354 1.411 1.725
C 0.625 2.339 2.872
F -0.453 3.173 3.108
C -0.849 1.443 1.030
C -1.067 0.571 -0.031
H 0.030 -2.749 -4.327
H -1.700 -2.754 -3.983
H -0.646 -3.945 -3.220
H 1.888 -1.080 0.001
H 2.277 0.464 1.884
H 0.813 1.779 3.789
H 1.489 2.972 2.663
H -1.614 2.148 1.319
H -2.003 0.597 -0.571

NC[C@@H](O)c1ccc(F)cc1

Angles: N1–C2–C3 109°, C2–C3–O4 109°, C2–C3–C5 111°, O4–C3–C5 110°, C3–C5–C6 120°, C3–C5–C11 121°, C6–C5–C11 119°, C5–C6–C7 121°, C6–C7–C8 118°, C7–C8–F9 119°, C7–C8–C10 122°, F9–C8–C10 119°, C8–C10–C11 119°, C5–C11–C10 121°

21
NC[C@@H](O)c1ccc(F)cc1
N -0.835 -0.759 -3.113
C -0.299 -0.875 -1.758
C -0.335 0.503 -1.102
O -1.641 1.027 -1.198
C 0.084 0.425 0.340
C 1.434 0.471 0.673
C 1.852 0.341 1.993
C 0.888 0.169 2.970
F 1.278 0.050 4.251
C -0.462 0.125 2.676
C -0.860 0.253 1.350
H -0.138 -0.394 -3.747
H -1.123 -1.658 -3.471
H 0.717 -1.278 -1.710
H -0.953 -1.535 -1.186
H 0.369 1.157 -1.634
H -1.957 0.738 -2.065
H 2.175 0.621 -0.102
H 2.895 0.380 2.269
H -1.179 0.001 3.474
H -1.908 0.238 1.092

CC(=O)CCO/C=C/C#N

Angles: C1–C2–O3 122°, C1–C2–C4 117°, O3–C2–C4 121°, C2–C4–C5 112°, C4–C5–O6 107°, C5–O6–C7 116°, O6–C7–C8 127°, C7–C8–C9 119°, C8–C9–N10 179°

19
CC(=O)CCO/C=C/C#N
C 1.525 -3.154 0.920
C 0.980 -2.021 0.092
O 1.039 -2.017 -1.118
C 0.354 -0.871 0.848
C -0.127 0.211 -0.088
O -0.680 1.247 0.722
C -1.152 2.317 0.077
C -1.162 2.522 -1.251
C -1.705 3.736 -1.761
N -2.144 4.719 -2.189
H 0.753 -3.543 1.583
H 1.890 -3.941 0.269
H 2.337 -2.790 1.548
H 1.083 -0.467 1.552
H -0.475 -1.251 1.448
H 0.696 0.608 -0.683
H -0.890 -0.169 -0.769
H -1.551 3.053 0.761
H -0.774 1.812 -1.964

C[S@@](=O)/C=C/C=C/C=C\[C@@H]1CO1

Angles: C1–S2–O3 107°, C1–S2–C4 96°, O3–S2–C4 107°, S2–C4–C5 119°, C4–C5–C6 124°, C5–C6–C7 123°, C6–C7–C8 123°, C7–C8–C9 126°, C8–C9–C10 126°, C9–C10–C11 120°, C9–C10–O12 115°, C11–C10–O12 59°, C10–C11–O12 60°, C10–O12–C11 62°

24
C[S@@](=O)/C=C/C=C/C=C\[C@@H]1CO1
C -2.012 3.306 3.444
S -2.039 1.510 3.557
O -3.138 1.042 2.684
C -0.521 1.242 2.687
C -0.535 0.561 1.534
C 0.651 0.239 0.773
C 0.610 -0.421 -0.402
C 1.798 -0.739 -1.163
C 1.840 -1.402 -2.333
C 0.683 -1.927 -3.074
C 0.824 -3.125 -3.907
O 0.788 -1.833 -4.505
H -1.117 3.686 3.932
H -2.900 3.668 3.956
H -2.034 3.579 2.391
H 0.383 1.592 3.173
H -1.500 0.241 1.154
H 1.610 0.550 1.174
H -0.357 -0.724 -0.787
H 2.738 -0.411 -0.735
H 2.798 -1.574 -2.807
H -0.306 -1.696 -2.699
H -0.045 -3.743 -4.094
H 1.785 -3.622 -3.949

CC(=O)N[C@@H]1C(=O)NC(=O)[C@H]1C(N)=O

Angles: C1–C2–O3 123°, C1–C2–N4 116°, O3–C2–N4 120°, C2–N4–C5 119°, N4–C5–C6 112°, N4–C5–C11 116°, C6–C5–C11 104°, C5–C6–O7 127°, C5–C6–N8 107°, O7–C6–N8 126°, C6–N8–C9 115°, N8–C9–O10 125°, N8–C9–C11 108°, O10–C9–C11 127°, C5–C11–C9 105°, C5–C11–C12 113°, C9–C11–C12 115°, C11–C12–N13 115°, C11–C12–O14 121°, N13–C12–O14 124°

23
CC(=O)N[C@@H]1C(=O)NC(=O)[C@H]1C(N)=O
C -0.509 -2.772 2.146
C -0.321 -1.419 1.519
O -0.873 -0.409 1.928
N 0.528 -1.355 0.460
C 0.859 -0.078 -0.103
C 1.346 0.910 0.961
O 2.131 0.701 1.844
N 0.756 2.133 0.675
C -0.198 2.089 -0.311
O -0.845 3.033 -0.702
C -0.286 0.653 -0.803
C -0.251 0.496 -2.320
N -1.048 1.351 -2.994
O 0.415 -0.378 -2.842
H -1.543 -2.874 2.459
H -0.242 -3.585 1.474
H 0.123 -2.825 3.030
H 1.009 -2.173 0.138
H 1.669 -0.228 -0.815
H 0.932 2.961 1.220
H -1.245 0.274 -0.446
H -1.009 1.329 -3.997
H -1.399 2.168 -2.520